Reaction energies, computed (gas phase, 298.15 K, machine-learned potential, ±0.8 kcal/mol)

reaction                                                                                              type                               heat of reaction (kcal/mol)
CS(=O)(=O)c1ccnc(C(N)=O)c1 + water, O = CS(=O)(=O)c1ccnc(C(=O)O)c1 + ammonia, N                       hydrolysis of the C(=O)-N bond     4.5
CS(=O)(=O)c1ccnc(C(N)=O)c1 + chlorine, ClCl = CS(=O)(=O)c1cc(Cl)nc(C(N)=O)c1 + hydrogen chloride, Cl  chlorination of the aromatic ring  -29.4
CS(=O)(=O)c1ccnc(C(N)=O)c1 + chlorine, ClCl = CS(=O)(=O)c1cc(C(N)=O)ncc1Cl + hydrogen chloride, Cl    chlorination of the aromatic ring  -24.6